## Bonds broken and formed, computed (gas phase, 298.15 K, bond dissociation enthalpies in kcal/mol, ±0.5 kcal/mol)

CC(=O)OCO[N+](=O)[O-] + hydrogen fluoride, F → O=[N+]([O-])OCF + acetic acid, CC(=O)O: ΔH 1.9 kcal/mol
  broken: C-O in CC(=O)OCO[N+](=O)[O-] 89.9, F-H in hydrogen fluoride, F 136.3
  formed: C-F in O=[N+]([O-])OCF 115.0, O-H in acetic acid, CC(=O)O 109.3